## Geometry of C#C/C=C/N(C)CCl, C6H8ClN, calculated (isolated molecules, Å, at the energy minimum)

Rotational constants (GHz): 3.304, 0.776, 0.688

16
C#C/C=C/N(C)CCl C6H8ClN
C 3.7330 0.0660 -1.1772
C 2.5504 0.2253 -0.9874
C 1.1612 0.4410 -0.7751
C 0.4159 -0.4376 -0.0797
N -0.9503 -0.3590 0.1195
C -1.6334 0.8438 -0.3095
C -1.4680 -1.0072 1.2542
Cl -1.2251 -0.0684 2.8143
H 4.7715 -0.0798 -1.3391
H 0.7264 1.3356 -1.1968
H 0.8807 -1.3125 0.3555
H -2.6976 0.7277 -0.1228
H -1.4784 0.9890 -1.3764
H -1.2736 1.7248 0.2286
H -2.5413 -1.1322 1.1749
H -0.9713 -1.9565 1.4169